**Conformers, computed (gas phase, atoms numbered as in the SMILES, hydrogens last, ±0.1 kcal/mol)**

COC(=O)OB(O)c1nc(Cl)n(CC(F)(F)F)n1:

conformer: shape | energy above the lowest (kcal/mol)
1: C1-O2-C3-O4 0°; O2-C3-O5-B6 179°; C3-O5-B6-O7 0°; O5-B6-O7-H22 0°; O5-B6-C8-N9 177°; hydrogen bond O7-H···O4 1.88 Å | 0.00
2: C1-O2-C3-O4 0°; O2-C3-O5-B6 179°; C3-O5-B6-O7 0°; O5-B6-O7-H22 0°; O5-B6-C8-N9 -4°; hydrogen bond O7-H···O4 1.88 Å | 0.01
3: C1-O2-C3-O4 1°; O2-C3-O5-B6 -151°; C3-O5-B6-O7 -147°; O5-B6-O7-H22 -177°; O5-B6-C8-N9 -174° | 2.54
4: C1-O2-C3-O4 -2°; O2-C3-O5-B6 -140°; C3-O5-B6-O7 -156°; O5-B6-O7-H22 6°; O5-B6-C8-N9 19° | 3.93

COC(=O)OB(O)c1nncc(NC(C)=O)n1:

1: C1-O2-C3-O4 -3°; O2-C3-O5-B6 -141°; C3-O5-B6-O7 -151°; O5-B6-O7-H21 -178°; O5-B6-C8-N9 13° | 0.00
2: C1-O2-C3-O4 3°; O2-C3-O5-B6 137°; C3-O5-B6-O7 154°; O5-B6-O7-H21 178°; O5-B6-C8-N9 -13° | 0.03
3: C1-O2-C3-O4 11°; O2-C3-O5-B6 56°; C3-O5-B6-O7 -168°; O5-B6-O7-H21 2°; O5-B6-C8-N9 15° | 1.56
4: C1-O2-C3-O4 0°; O2-C3-O5-B6 146°; C3-O5-B6-O7 159°; O5-B6-O7-H21 -5°; O5-B6-C8-N9 151° | 2.46
5: C1-O2-C3-O4 179°; O2-C3-O5-B6 153°; C3-O5-B6-O7 145°; O5-B6-O7-H21 177°; O5-B6-C8-N9 176°; hydrogen bond O7-H···N9 2.27 Å | 3.27

COC(=O)OB(O)c1nnoc1/C=C(/C)S(C)(=O)=O:

1: C1-O2-C3-O4 1°; O2-C3-O5-B6 179°; C3-O5-B6-O7 2°; O5-B6-O7-H23 -1°; O5-B6-C8-N9 -178°; hydrogen bond O7-H···O4 1.90 Å | 0.00
2: C1-O2-C3-O4 -1°; O2-C3-O5-B6 -154°; C3-O5-B6-O7 -154°; O5-B6-O7-H23 -167°; O5-B6-C8-N9 37°; hydrogen bond O7-H···O19 1.79 Å | 2.51
3: C1-O2-C3-O4 8°; O2-C3-O5-B6 60°; C3-O5-B6-O7 -170°; O5-B6-O7-H23 3°; O5-B6-C8-N9 4° | 4.16
4: C1-O2-C3-O4 -8°; O2-C3-O5-B6 -63°; C3-O5-B6-O7 169°; O5-B6-O7-H23 -1°; O5-B6-C8-N9 0° | 4.64

COC(=O)OB(O)c1onc(C#N)c1C(=O)c1ncsn1:

1: C1-O2-C3-O4 0°; O2-C3-O5-B6 179°; C3-O5-B6-O7 3°; O5-B6-O7-H25 -1°; O5-B6-C8-O9 -150°; hydrogen bond O7-H···O4 1.88 Å | 0.00
2: C1-O2-C3-O4 0°; O2-C3-O5-B6 -179°; C3-O5-B6-O7 1°; O5-B6-O7-H25 -2°; O5-B6-C8-O9 -28°; hydrogen bond O7-H···O4 1.89 Å | 0.53
3: C1-O2-C3-O4 -1°; O2-C3-O5-B6 153°; C3-O5-B6-O7 169°; O5-B6-O7-H25 -180°; O5-B6-C8-O9 142° | 2.25
4: C1-O2-C3-O4 1°; O2-C3-O5-B6 32°; C3-O5-B6-O7 -171°; O5-B6-O7-H25 180°; O5-B6-C8-O9 -154° | 2.83

COC(=O)OB(O)n1ncc(Cl)c1OC(F)(F)F:

1: C1-O2-C3-O4 0°; O2-C3-O5-B6 -179°; C3-O5-B6-O7 -2°; O5-B6-O7-H22 0°; O5-B6-N8-N9 176°; hydrogen bond O7-H···O4 1.90 Å | 0.00
2: C1-O2-C3-O4 0°; O2-C3-O5-B6 -151°; C3-O5-B6-O7 23°; O5-B6-O7-H22 177°; O5-B6-N8-N9 -175°; hydrogen bond O7-H···N9 2.20 Å | 0.97
3: C1-O2-C3-O4 10°; O2-C3-O5-B6 51°; C3-O5-B6-O7 -155°; O5-B6-O7-H22 5°; O5-B6-N8-N9 5° | 4.13
4: C1-O2-C3-O4 2°; O2-C3-O5-B6 158°; C3-O5-B6-O7 141°; O5-B6-O7-H22 -8°; O5-B6-N8-N9 162° | 4.61
5: C1-O2-C3-O4 -2°; O2-C3-O5-B6 173°; C3-O5-B6-O7 134°; O5-B6-O7-H22 -7°; O5-B6-N8-N9 168° | 6.92

COC(=O)OB(OCO)c1ncsc1Br:

1: C1-O2-C3-O4 2°; O2-C3-O5-B6 137°; C3-O5-B6-O7 155°; O5-B6-O7-C8 -1°; B6-O7-C8-O9 91° | 0.00
2: C1-O2-C3-O4 -4°; O2-C3-O5-B6 -29°; C3-O5-B6-O7 157°; O5-B6-O7-C8 168°; B6-O7-C8-O9 -68° | 2.16
3: C1-O2-C3-O4 0°; O2-C3-O5-B6 -147°; C3-O5-B6-O7 -163°; O5-B6-O7-C8 -171°; B6-O7-C8-O9 -121° | 2.33
4: C1-O2-C3-O4 0°; O2-C3-O5-B6 -173°; C3-O5-B6-O7 51°; O5-B6-O7-C8 2°; B6-O7-C8-O9 138° | 2.68
5: C1-O2-C3-O4 179°; O2-C3-O5-B6 146°; C3-O5-B6-O7 -13°; O5-B6-O7-C8 -168°; B6-O7-C8-O9 113° | 6.99